# Bond lengths and angles of COCc1ccc(-c2ccc(C(F)(F)F)cc2)[nH]1 (computed, isolated molecules, atoms numbered as in the SMILES, hydrogens last)

bond	length (Å)
C1-O2	1.414
O2-C3	1.416
C3-C4	1.491
C4:C5	1.376
C5:C6	1.418
C6:C7	1.381
C7-C8	1.457
C8:C9	1.401
C9:C10	1.384
C10:C11	1.393
C11-C12	1.497
C12-F13	1.337
C12-F14	1.343
C12-F15	1.339
C11:C16	1.388
C16:C17	1.389
C7:N18	1.373
N18:C4	1.367
C17:C8	1.398

angle	value (degrees)
C1-O2-C3	112.1
O2-C3-C4	112.3
C3-C4-C5	132.1
C3-C4-N18	120.3
C5-C4-N18	107.5
C4-C5-C6	107.5
C5-C6-C7	107.7
C6-C7-C8	130.5
C6-C7-N18	107.0
C8-C7-N18	122.5
C7-C8-C9	119.9
C7-C8-C17	121.7
C9-C8-C17	118.4
C8-C9-C10	120.9